## Computed electron affinities of radicals (gas phase, 298.15 K, machine-learned potential, ±0.5 kcal/mol)

| radical | anion | electron affinity (kcal/mol) |
| --- | --- | --- |
| [NH]C(=O)c1cnn[nH]1 | [NH-]C(=O)c1cnn[nH]1 | 84.4 |
| NC(=O)C1=CN=N[N]1 | NC(=O)c1cnn[n-]1 | 92.4 |
| O=C1OC(C2CC2)C[C]1F | O=C1OC(C2CC2)C[C-]1F | 40.2 |
| O=C[C]1CCC(=O)C([N+](=O)[O-])C1 | O=C[C-]1CCC(=O)C([N+](=O)[O-])C1 | 58.9 |
| O=CC1C[CH]C(=O)C([N+](=O)[O-])C1 | O=CC1C[CH-]C(=O)C([N+](=O)[O-])C1 | 59.0 |
| [CH2]C(=O)C1CCC(=O)C(C(F)(F)F)C1 | [CH2-]C(=O)C1CCC(=O)C(C(F)(F)F)C1 | 55.8 |
| CC(=O)[C]1CCC(=O)C(C(F)(F)F)C1 | CC(=O)[C-]1CCC(=O)C(C(F)(F)F)C1 | 51.2 |
| CC(=O)C1C[CH]C(=O)C(C(F)(F)F)C1 | CC(=O)C1C[CH-]C(=O)C(C(F)(F)F)C1 | 50.7 |
| CC(=O)C1CCC(=O)[C](C(F)(F)F)C1 | CC(=O)C1CCC(=O)[C-](C(F)(F)F)C1 | 61.1 |